**Effects of one substituent (calculated, gas phase, 298.15 K, ±0.018 eV)**

Bond dissociation enthalpy:

substituent: molecule | product | bond dissociation enthalpy (eV)
carbamoyl: NC(=O)c1ccnc(-c2ccccc2)c1 | NC(=O)c1[c]c(-c2ccccc2)ncc1 + [H] | 4.772
tert-butyl: CC(C)(C)c1ccnc(-c2ccccc2)c1 | CC(C)(C)c1[c]c(-c2ccccc2)ncc1 + [H] | 4.785
dimethylamino: CN(C)c1ccnc(-c2ccccc2)c1 | CN(C)c1[c]c(-c2ccccc2)ncc1 + [H] | 4.793
acetyl: CC(=O)c1ccnc(-c2ccccc2)c1 | CC(=O)c1[c]c(-c2ccccc2)ncc1 + [H] | 4.807
isopropyl: CC(C)c1ccnc(-c2ccccc2)c1 | CC(C)c1[c]c(-c2ccccc2)ncc1 + [H] | 4.814
methylthio: CSc1ccnc(-c2ccccc2)c1 | CSc1[c]c(-c2ccccc2)ncc1 + [H] | 4.816
cyclopropyl: c1ccc(-c2cc(C3CC3)ccn2)cc1 | [c]1c(C2CC2)ccnc1-c1ccccc1 + [H] | 4.817
vinyl: C=Cc1ccnc(-c2ccccc2)c1 | C=Cc1[c]c(-c2ccccc2)ncc1 + [H] | 4.823
ethyl: CCc1ccnc(-c2ccccc2)c1 | CCc1[c]c(-c2ccccc2)ncc1 + [H] | 4.835
phenyl: c1ccc(-c2ccnc(-c3ccccc3)c2)cc1 | [c]1c(-c2ccccc2)ccnc1-c1ccccc1 + [H] | 4.836
aminomethyl: NCc1ccnc(-c2ccccc2)c1 | NCc1[c]c(-c2ccccc2)ncc1 + [H] | 4.837
methoxy: COc1ccnc(-c2ccccc2)c1 | COc1[c]c(-c2ccccc2)ncc1 + [H] | 4.838
hydroxymethyl: OCc1ccnc(-c2ccccc2)c1 | OCc1[c]c(-c2ccccc2)ncc1 + [H] | 4.838
methyl: Cc1ccnc(-c2ccccc2)c1 | Cc1[c]c(-c2ccccc2)ncc1 + [H] | 4.839
H: 2-phenylpyridine, c1ccc(-c2ccccn2)cc1 | [c]1cccnc1-c1ccccc1 + [H] | 4.839
mercapto: Sc1ccnc(-c2ccccc2)c1 | Sc1[c]c(-c2ccccc2)ncc1 + [H] | 4.847
acetamido: CC(=O)Nc1ccnc(-c2ccccc2)c1 | CC(=O)Nc1[c]c(-c2ccccc2)ncc1 + [H] | 4.853
acetoxy: CC(=O)Oc1ccnc(-c2ccccc2)c1 | CC(=O)Oc1[c]c(-c2ccccc2)ncc1 + [H] | 4.856
formyl: O=Cc1ccnc(-c2ccccc2)c1 | O=Cc1[c]c(-c2ccccc2)ncc1 + [H] | 4.867
amino: Nc1ccnc(-c2ccccc2)c1 | Nc1[c]c(-c2ccccc2)ncc1 + [H] | 4.870
hydroxy: Oc1ccnc(-c2ccccc2)c1 | Oc1[c]c(-c2ccccc2)ncc1 + [H] | 4.871
methoxycarbonyl: COC(=O)c1ccnc(-c2ccccc2)c1 | COC(=O)c1[c]c(-c2ccccc2)ncc1 + [H] | 4.887
carboxy: O=C(O)c1ccnc(-c2ccccc2)c1 | O=C(O)c1[c]c(-c2ccccc2)ncc1 + [H] | 4.894
bromo: Brc1ccnc(-c2ccccc2)c1 | Brc1[c]c(-c2ccccc2)ncc1 + [H] | 4.894
ethynyl: C#Cc1ccnc(-c2ccccc2)c1 | C#Cc1[c]c(-c2ccccc2)ncc1 + [H] | 4.896
trifluoromethyl: FC(F)(F)c1ccnc(-c2ccccc2)c1 | FC(F)(F)c1[c]c(-c2ccccc2)ncc1 + [H] | 4.904
methylsulfonyl: CS(=O)(=O)c1ccnc(-c2ccccc2)c1 | CS(=O)(=O)c1[c]c(-c2ccccc2)ncc1 + [H] | 4.908
chloro: Clc1ccnc(-c2ccccc2)c1 | Clc1[c]c(-c2ccccc2)ncc1 + [H] | 4.916
cyano: N#Cc1ccnc(-c2ccccc2)c1 | N#Cc1[c]c(-c2ccccc2)ncc1 + [H] | 4.917
fluoro: Fc1ccnc(-c2ccccc2)c1 | Fc1[c]c(-c2ccccc2)ncc1 + [H] | 4.954
nitro: O=[N+]([O-])c1ccnc(-c2ccccc2)c1 | O=[N+]([O-])c1[c]c(-c2ccccc2)ncc1 + [H] | 4.966

substituent: molecule, product, bond dissociation enthalpy (eV)
4-nitrophenyl: N#CCC(N)(O)c1ccc([N+](=O)[O-])cc1, [CH2]C#N + N[C](O)c1ccc([N+](=O)[O-])cc1, 2.783
isopropenyl: C=C(C)C(N)(O)CC#N, C=C(C)[C](N)O + [CH2]C#N, 2.856
bromo: N#CCC(N)(O)Br, [CH2]C#N + N[C](O)Br, 3.319
acetamido: CC(=O)NC(N)(O)CC#N, CC(=O)N[C](N)O + [CH2]C#N, 3.397
2-oxopropyl: CC(=O)CC(N)(O)CC#N, CC(=O)C[C](N)O + [CH2]C#N, 3.460
methyl: CC(N)(O)CC#N, C[C](N)O + [CH2]C#N, 3.506
H: N#CCC(N)O, [CH2]C#N + N[CH]O, 3.516

Oxime formation with NO:

substituent: molecule, product, reaction enthalpy (eV)
H: NCCC=O, NCCC=NO + O, -0.520
vinyl: C=CC(=O)CCN, C=CC(CCN)=NO + O, -0.477
cyanomethyl: N#CCC(=O)CCN, N#CCC(CCN)=NO + O, -0.474
chloromethyl: NCCC(=O)CCl, NCCC(CCl)=NO + O, -0.465
fluoromethyl: NCCC(=O)CF, NCCC(CF)=NO + O, -0.465
propargyl: C#CCC(=O)CCN, C#CCC(CCN)=NO + O, -0.429
hydroxymethyl: NCCC(=O)CO, NCCC(CO)=NO + O, -0.412
phenyl: NCCC(=O)c1ccccc1, NCCC(=NO)c1ccccc1 + O, -0.379